Geometry and vibrations, computed (gas phase, Å, at the energy minimum):

CCN(C=O)CC(C)(C)C, C8H17NO:

27
CCN(C=O)CC(C)(C)C C8H17NO
C -3.189 0.203 0.442
C -1.882 0.953 0.233
N -0.973 0.227 -0.644
C -1.151 0.337 -1.982
O -1.944 1.088 -2.520
C -0.084 -0.780 -0.095
C 1.339 -0.304 0.237
C 2.078 -1.494 0.844
C 2.051 0.144 -1.035
C 1.319 0.847 1.238
H -3.011 -0.777 0.885
H -3.845 0.761 1.108
H -3.696 0.068 -0.511
H -1.376 1.120 1.181
H -2.077 1.919 -0.228
H -0.490 -0.330 -2.554
H -0.551 -1.184 0.807
H -0.011 -1.604 -0.809
H 3.105 -1.220 1.087
H 2.111 -2.333 0.147
H 1.593 -1.833 1.761
H 1.546 0.993 -1.494
H 3.074 0.445 -0.807
H 2.095 -0.665 -1.767
H 0.821 0.558 2.165
H 0.809 1.719 0.827
H 2.339 1.143 1.484

Harmonic vibrations (cm^-1): 54, 66, 91, 115, 224, 228, 235, 266, 285, 291, 311, 320, 340, 384, 391, 429, 457, 520, 709, 757, 802, 835, 917, 928, 954, 956, 961, 1007, 1030, 1053, 1067, 1113, 1129, 1204, 1252, 1263, 1297, 1316, 1350, 1383, 1398, 1402, 1404, 1415, 1428, 1433, 1463, 1481, 1488, 1492, 1495, 1498, 1501, 1512, 1515, 1516, 1528, 1742, 2982, 3023, 3024, 3025, 3030, 3041, 3072, 3080, 3098, 3100, 3102, 3108, 3110, 3113, 3114, 3128, 3143
Zero-point energy: 153.4 kcal/mol
Entropy at 298.15 K (vibrations below 60 cm^-1 counted as 60): 448.2 J/(mol K)
Rotational constants (GHz): 2.006, 0.834, 0.705

CCN(C=O)CC(N)=O, C5H10N2O2:

19
CCN(C=O)CC(N)=O C5H10N2O2
C 0.669 -0.994 -1.722
C 0.997 0.426 -1.292
N 0.261 0.841 -0.107
C -0.719 1.761 -0.167
O -1.436 2.074 0.774
C 0.557 0.201 1.164
C -0.341 -0.996 1.471
N -1.639 -0.674 1.656
O 0.101 -2.128 1.541
H 1.252 -1.260 -2.602
H 0.896 -1.707 -0.931
H -0.389 -1.083 -1.967
H 0.756 1.133 -2.085
H 2.064 0.522 -1.083
H -0.821 2.219 -1.159
H 0.440 0.948 1.950
H 1.583 -0.158 1.144
H -2.294 -1.411 1.840
H -1.938 0.286 1.573

Harmonic vibrations (cm^-1): 44, 74, 101, 166, 225, 253, 274, 346, 377, 410, 437, 470, 547, 643, 664, 736, 805, 890, 900, 987, 1000, 1030, 1112, 1137, 1144, 1200, 1300, 1324, 1352, 1396, 1407, 1421, 1430, 1465, 1483, 1498, 1506, 1519, 1629, 1721, 1766, 3016, 3043, 3045, 3070, 3096, 3126, 3134, 3145, 3527, 3707
Zero-point energy: 100.2 kcal/mol
Entropy at 298.15 K (vibrations below 60 cm^-1 counted as 60): 404.6 J/(mol K)
Rotational constants (GHz): 1.824, 1.609, 1.004

CCN(C=O)CC1CC1, C7H13NO:

22
CCN(C=O)CC1CC1 C7H13NO
C 0.928 2.079 -0.172
C 0.720 1.183 1.038
N -0.575 0.517 1.040
C -1.654 1.209 1.472
O -1.630 2.365 1.851
C -0.690 -0.857 0.599
C -0.437 -1.056 -0.871
C -0.064 -2.430 -1.346
C 0.957 -1.327 -1.361
H 0.154 2.842 -0.201
H 1.896 2.574 -0.107
H 0.896 1.504 -1.095
H 1.485 0.408 1.087
H 0.777 1.780 1.947
H -2.578 0.611 1.453
H -1.698 -1.195 0.848
H 0.008 -1.479 1.168
H -1.074 -0.472 -1.522
H -0.462 -2.768 -2.290
H 0.046 -3.202 -0.597
H 1.248 -0.919 -2.316
H 1.746 -1.366 -0.624

Harmonic vibrations (cm^-1): 53, 93, 101, 111, 218, 236, 280, 306, 331, 380, 435, 487, 695, 775, 792, 816, 836, 850, 909, 956, 1018, 1025, 1029, 1054, 1081, 1119, 1128, 1138, 1174, 1203, 1225, 1264, 1280, 1351, 1359, 1395, 1414, 1427, 1436, 1470, 1473, 1486, 1492, 1501, 1514, 1520, 1742, 2977, 3012, 3048, 3059, 3079, 3109, 3126, 3142, 3144, 3147, 3164, 3229, 3242
Zero-point energy: 122.2 kcal/mol
Entropy at 298.15 K (vibrations below 60 cm^-1 counted as 60): 408.0 J/(mol K)
Rotational constants (GHz): 2.958, 1.004, 0.825

CCN(C=O)CCOC, C6H13NO2:

22
CCN(C=O)CCOC C6H13NO2
C 1.929 1.995 -0.606
C 0.535 1.413 -0.775
N -0.048 0.974 0.482
C -1.018 1.684 1.098
O -1.557 1.365 2.143
C 0.392 -0.269 1.088
C -0.487 -1.439 0.708
O -0.357 -1.665 -0.680
C -1.199 -2.708 -1.114
H 1.905 2.868 0.043
H 2.333 2.292 -1.574
H 2.611 1.266 -0.170
H 0.546 0.565 -1.458
H -0.133 2.163 -1.199
H -1.281 2.603 0.553
H 1.416 -0.465 0.773
H 0.369 -0.148 2.170
H -1.528 -1.218 0.965
H -0.176 -2.330 1.267
H -1.047 -2.828 -2.183
H -0.955 -3.647 -0.609
H -2.250 -2.471 -0.923

Harmonic vibrations (cm^-1): 40, 65, 84, 108, 138, 213, 222, 235, 296, 330, 346, 403, 444, 567, 647, 796, 815, 873, 960, 1020, 1027, 1052, 1103, 1120, 1136, 1170, 1188, 1214, 1250, 1279, 1299, 1342, 1390, 1406, 1417, 1424, 1432, 1462, 1480, 1484, 1500, 1501, 1505, 1512, 1515, 1527, 1739, 2982, 2988, 3000, 3040, 3042, 3057, 3061, 3070, 3105, 3121, 3126, 3130, 3141
Zero-point energy: 121.4 kcal/mol
Entropy at 298.15 K (vibrations below 60 cm^-1 counted as 60): 429.7 J/(mol K)
Rotational constants (GHz): 1.936, 1.097, 0.813

CCN(C=O)COC, C5H11NO2:

19
CCN(C=O)COC C5H11NO2
C 1.977 -0.499 0.027
C 1.171 0.104 -1.112
N -0.268 0.031 -0.888
C -0.916 -1.133 -1.152
O -0.392 -2.130 -1.605
C -0.947 1.135 -0.272
O -0.604 1.336 1.075
C -1.079 0.305 1.919
H 1.708 -1.545 0.158
H 3.041 -0.446 -0.200
H 1.794 0.038 0.955
H 1.380 -0.426 -2.039
H 1.421 1.156 -1.249
H -1.992 -1.081 -0.922
H -2.023 0.963 -0.373
H -0.674 2.059 -0.777
H -2.166 0.210 1.844
H -0.812 0.580 2.934
H -0.621 -0.656 1.676

Harmonic vibrations (cm^-1): 69, 84, 102, 146, 213, 231, 295, 312, 324, 427, 472, 532, 709, 799, 829, 947, 1015, 1028, 1066, 1118, 1122, 1148, 1185, 1224, 1266, 1317, 1353, 1392, 1414, 1422, 1433, 1463, 1480, 1487, 1500, 1503, 1506, 1513, 1523, 1752, 2978, 3007, 3020, 3048, 3062, 3074, 3112, 3115, 3127, 3142, 3151
Zero-point energy: 103.7 kcal/mol
Entropy at 298.15 K (vibrations below 60 cm^-1 counted as 60): 395.4 J/(mol K)
Rotational constants (GHz): 2.652, 1.571, 1.308

CCN(C=O)CP(C)C, C6H14NOP:

23
CCN(C=O)CP(C)C C6H14NOP
C 0.680 -1.477 2.667
C 1.244 -0.896 1.381
N 0.471 0.246 0.917
C 0.787 1.486 1.360
O 1.710 1.742 2.110
C -0.669 0.021 0.056
P -0.170 -0.424 -1.679
C 0.343 1.246 -2.237
C -1.858 -0.490 -2.398
H 1.267 -2.339 2.983
H -0.352 -1.803 2.533
H 0.709 -0.730 3.458
H 2.264 -0.553 1.540
H 1.249 -1.636 0.582
H 0.113 2.261 0.963
H -1.286 -0.786 0.460
H -1.282 0.925 0.041
H -0.439 1.990 -2.069
H 1.242 1.546 -1.700
H 0.583 1.217 -3.299
H -2.378 -1.377 -2.038
H -1.784 -0.565 -3.482
H -2.445 0.395 -2.147

Harmonic vibrations (cm^-1): 45, 50, 61, 102, 168, 187, 199, 213, 234, 275, 284, 298, 335, 401, 488, 665, 684, 725, 737, 795, 803, 828, 843, 900, 945, 967, 1008, 1022, 1111, 1130, 1194, 1262, 1295, 1317, 1334, 1344, 1395, 1416, 1423, 1462, 1466, 1470, 1472, 1478, 1482, 1495, 1501, 1511, 1742, 2974, 3015, 3022, 3025, 3042, 3065, 3072, 3111, 3112, 3113, 3128, 3129, 3129, 3139
Zero-point energy: 123.9 kcal/mol
Entropy at 298.15 K (vibrations below 60 cm^-1 counted as 60): 455.1 J/(mol K)
Rotational constants (GHz): 2.185, 0.793, 0.656